## Geometry of F[C@@H]1CCC[C@@H]2C[C@@H]3CCCC[C@@H]3CC[C@@H]2C1, C16H27F (computed, isolated molecules, Å, at the energy minimum)

44
F[C@@H]1CCC[C@@H]2C[C@@H]3CCCC[C@@H]3CC[C@@H]2C1 C16H27F
F -4.0313 -3.0169 -0.7656
C -3.3036 -1.8488 -0.4972
C -4.0076 -0.7182 -1.2131
C -3.4627 0.6673 -0.8878
C -1.9520 0.8407 -1.0414
C -1.1276 0.1702 0.0681
C 0.1110 1.0274 0.3447
C 1.1193 0.4773 1.3640
C 1.7803 1.6280 2.1328
C 2.6614 2.4814 1.2249
C 3.7349 1.6283 0.5577
C 3.1254 0.4409 -0.1820
C 2.2273 -0.3894 0.7378
C 1.7321 -1.6668 0.0600
C 0.5537 -1.5342 -0.9042
C -0.7915 -1.3147 -0.1956
C -1.8779 -2.0757 -0.9627
H -3.3412 -1.7149 0.5877
H -5.0681 -0.7618 -0.9620
H -3.9215 -0.9104 -2.2856
H -3.9740 1.3866 -1.5294
H -3.7311 0.9288 0.1401
H -1.6227 0.4924 -2.0256
H -1.7389 1.9119 -1.0162
H -1.7407 0.1999 0.9766
H 0.6076 1.2381 -0.6051
H -0.2489 1.9970 0.7017
H 0.5708 -0.1380 2.0864
H 2.3968 1.2140 2.9366
H 1.0115 2.2441 2.6047
H 3.1220 3.2860 1.8001
H 2.0451 2.9583 0.4575
H 4.3354 2.2327 -0.1238
H 4.4142 1.2495 1.3279
H 3.9182 -0.2008 -0.5730
H 2.5631 0.7965 -1.0499
H 2.8662 -0.7115 1.5695
H 1.4407 -2.3864 0.8315
H 2.5790 -2.1132 -0.4681
H 0.7312 -0.7468 -1.6425
H 0.4896 -2.4648 -1.4727
H -0.7107 -1.7954 0.7849
H -1.6715 -3.1423 -0.8621
H -1.8134 -1.8462 -2.0298

Rotational constants (GHz): 1.031, 0.247, 0.219